Conformers (calculated, isolated molecules, atoms numbered as in the SMILES, hydrogens last, machine-learned potential, ±0.1 kcal/mol):

C=C[C@]1(CN)[C@H](SC)O[C@](C=O)(CC)C[C@H]2CCN[C@@H]21:

| conformer | shape | relative energy (kcal/mol) |
| --- | --- | --- |
| 1 | C1-C2-C3-C4 -16°; C2-C3-C4-N5 68°; C3-C4-N5-H26 55°; C3-C6-S7-C8 -75°; O9-C10-C11-O12 160°; hydrogen bond N5-H···N19 2.14 Å | 0.00 |
| 2 | C1-C2-C3-C4 -26°; C2-C3-C4-N5 -168°; C3-C4-N5-H26 -154°; C3-C6-S7-C8 179°; O9-C10-C11-O12 -1° | 0.21 |
| 3 | C1-C2-C3-C4 159°; C2-C3-C4-N5 -175°; C3-C4-N5-H26 97°; C3-C6-S7-C8 -72°; O9-C10-C11-O12 143° | 0.76 |
| 4 | C1-C2-C3-C4 22°; C2-C3-C4-N5 62°; C3-C4-N5-H26 -68°; C3-C6-S7-C8 101°; O9-C10-C11-O12 114°; hydrogen bond N5-H···N19 2.20 Å | 1.56 |
| 5 | C1-C2-C3-C4 107°; C2-C3-C4-N5 62°; C3-C4-N5-H26 176°; C3-C6-S7-C8 171°; O9-C10-C11-O12 110°; hydrogen bond N19-H···N5 2.13 Å | 1.70 |

C=C[C@]1(CN)CCCC[C@@H]1C(C)(C)CC:

| conformer | shape | relative energy (kcal/mol) |
| --- | --- | --- |
| 1 | C1-C2-C3-C4 5°; C2-C3-C4-N5 176°; C3-C4-N5-H21 161°; C9-C10-C11-C12 76°; C10-C11-C14-C15 -170°; C2 on C3 axial; C4 on C3 equatorial; C11 on C10 equatorial | 0.00 |
| 2 | C1-C2-C3-C4 116°; C2-C3-C4-N5 67°; C3-C4-N5-H21 87°; C9-C10-C11-C12 -85°; C10-C11-C14-C15 -52°; C2 on C3 equatorial; C4 on C3 axial; C11 on C10 axial | 0.45 |
| 3 | C1-C2-C3-C4 8°; C2-C3-C4-N5 -72°; C3-C4-N5-H21 -75°; C9-C10-C11-C12 -56°; C10-C11-C14-C15 53°; C2 on C3 axial; C4 on C3 equatorial; C11 on C10 equatorial | 0.60 |
| 4 | C1-C2-C3-C4 57°; C2-C3-C4-N5 39°; C3-C4-N5-H21 -65°; C9-C10-C11-C12 162°; C10-C11-C14-C15 56°; C2 on C3 axial; C4 on C3 equatorial; C11 on C10 equatorial | 0.79 |
| 5 | C1-C2-C3-C4 111°; C2-C3-C4-N5 -64°; C3-C4-N5-H21 53°; C9-C10-C11-C12 70°; C10-C11-C14-C15 -67°; C2 on C3 axial; C4 on C3 equatorial; C11 on C10 equatorial | 1.27 |

C=C[C@]1(CN)COC[C@@H]1C(C)=O:

| conformer | shape | relative energy (kcal/mol) |
| --- | --- | --- |
| 1 | C1-C2-C3-C4 14°; C2-C3-C4-N5 69°; C3-C4-N5-H18 169°; C8-C9-C10-C11 151° | 0.00 |
| 2 | C1-C2-C3-C4 141°; C2-C3-C4-N5 54°; C3-C4-N5-H18 -166°; C8-C9-C10-C11 -28°; hydrogen bond N5-H···O12 2.19 Å | 1.99 |
| 3 | C1-C2-C3-C4 136°; C2-C3-C4-N5 -68°; C3-C4-N5-H18 180°; C8-C9-C10-C11 43° | 2.09 |
| 4 | C1-C2-C3-C4 139°; C2-C3-C4-N5 175°; C3-C4-N5-H18 89°; C8-C9-C10-C11 44° | 2.21 |
| 5 | C1-C2-C3-C4 -95°; C2-C3-C4-N5 67°; C3-C4-N5-H18 175°; C8-C9-C10-C11 -56° | 2.35 |

C=C[C@]1(CN)N[C@H](CNO)N[C@@H](OCC=O)[C@@H]1/N=C/c1ncon1:

| conformer | shape | relative energy (kcal/mol) |
| --- | --- | --- |
| 1 | C1-C2-C3-C4 102°; C2-C3-C4-N5 -180°; C3-C4-N5-H30 -69°; N6-C7-C8-N9 -173°; C7-C8-N9-O10 -79°; C2 on C3 equatorial; C4 on C3 axial; C8 on C7 equatorial; O13 on C12 axial; N18 on C17 axial; hydrogen bond N5-H···O13 2.08 Å; hydrogen bond O10-H···O16 2.01 Å | 0.00 |
| 2 | C1-C2-C3-C4 107°; C2-C3-C4-N5 -61°; C3-C4-N5-H30 60°; N6-C7-C8-N9 -69°; C7-C8-N9-O10 83°; hydrogen bond N6-H···O10 2.08 Å; hydrogen bond O10-H···N18 2.17 Å | 1.45 |
| 3 | C1-C2-C3-C4 -29°; C2-C3-C4-N5 -62°; C3-C4-N5-H30 61°; N6-C7-C8-N9 -176°; C7-C8-N9-O10 -70°; C2 on C3 equatorial; C4 on C3 axial; C8 on C7 equatorial; O13 on C12 axial; N18 on C17 axial | 3.52 |
| 4 | C1-C2-C3-C4 108°; C2-C3-C4-N5 -172°; C3-C4-N5-H30 -68°; N6-C7-C8-N9 67°; C7-C8-N9-O10 -67°; C2 on C3 equatorial; C4 on C3 axial; C8 on C7 equatorial; O13 on C12 axial; N18 on C17 axial; hydrogen bond N5-H···O13 2.04 Å; hydrogen bond O10-H···N6 1.95 Å; hydrogen bond N11-H···O16 2.28 Å | 4.53 |
| 5 | C1-C2-C3-C4 -96°; C2-C3-C4-N5 -170°; C3-C4-N5-H30 71°; N6-C7-C8-N9 170°; C7-C8-N9-O10 -180°; C2 on C3 axial; C4 on C3 equatorial; C8 on C7 axial; O13 on C12 equatorial; N18 on C17 equatorial | 4.99 |

C=C[C@]1(CN)N[C@@H](CNO)N[C@H](OCC=O)[C@H]1/N=C/c1ncon1:

| conformer | shape | relative energy (kcal/mol) |
| --- | --- | --- |
| 1 | C1-C2-C3-C4 27°; C2-C3-C4-N5 63°; C3-C4-N5-H30 -66°; N6-C7-C8-N9 -88°; C7-C8-N9-O10 72°; C2 on C3 axial; C4 on C3 equatorial; C8 on C7 equatorial; O13 on C12 axial; N18 on C17 axial; hydrogen bond N6-H···O10 2.24 Å | 0.00 |
| 2 | C1-C2-C3-C4 -98°; C2-C3-C4-N5 -160°; C3-C4-N5-H30 -95°; N6-C7-C8-N9 -63°; C7-C8-N9-O10 68°; C2 on C3 axial; C4 on C3 equatorial; C8 on C7 equatorial; O13 on C12 axial; N18 on C17 axial; hydrogen bond O10-H···N6 1.97 Å | 0.33 |
| 3 | C1-C2-C3-C4 86°; C2-C3-C4-N5 60°; C3-C4-N5-H30 63°; N6-C7-C8-N9 83°; C7-C8-N9-O10 78°; C2 on C3 axial; C4 on C3 equatorial; C8 on C7 equatorial; O13 on C12 axial; N18 on C17 axial; hydrogen bond N11-H···O10 2.15 Å | 0.34 |
| 4 | C1-C2-C3-C4 -25°; C2-C3-C4-N5 -68°; C3-C4-N5-H30 71°; N6-C7-C8-N9 -63°; C7-C8-N9-O10 -63°; hydrogen bond N6-H···N5 2.22 Å; hydrogen bond N11-H···O16 2.19 Å | 0.38 |
| 5 | C1-C2-C3-C4 86°; C2-C3-C4-N5 62°; C3-C4-N5-H30 169°; N6-C7-C8-N9 -51°; C7-C8-N9-O10 81°; C2 on C3 axial; C4 on C3 equatorial; C8 on C7 equatorial; O13 on C12 axial; N18 on C17 axial | 1.03 |

C=C[C@@]1(CN[Si](C)(C)C)O[C@H](C(C)(C)C)[C@H](Nc2ccnnn2)O1:

| conformer | shape | relative energy (kcal/mol) |
| --- | --- | --- |
| 1 | C1-C2-C3-C4 -109°; C2-C3-C4-N5 176°; C3-C4-N5-Si6 145°; C4-N5-Si6-C7 176°; O10-C11-C12-C13 -47° | 0.00 |
| 2 | C1-C2-C3-C4 6°; C2-C3-C4-N5 172°; C3-C4-N5-Si6 155°; C4-N5-Si6-C7 172°; O10-C11-C12-C13 -172° | 1.82 |
| 3 | C1-C2-C3-C4 -106°; C2-C3-C4-N5 -59°; C3-C4-N5-Si6 110°; C4-N5-Si6-C7 151°; O10-C11-C12-C13 -52° | 4.05 |
| 4 | C1-C2-C3-C4 -107°; C2-C3-C4-N5 65°; C3-C4-N5-Si6 -127°; C4-N5-Si6-C7 168°; O10-C11-C12-C13 68° | 4.08 |
| 5 | C1-C2-C3-C4 -109°; C2-C3-C4-N5 -61°; C3-C4-N5-Si6 147°; C4-N5-Si6-C7 -57°; O10-C11-C12-C13 -173° | 4.73 |